Enthalpies of isomers (computed, gas phase, 298.15 K)

C15H14FN (±1.1 kJ/mol):

isomer: ΔH relative to the lowest isomer listed (kJ/mol)
Nc1ccc(/C=C\Cc2ccc(F)cc2)cc1: 6.6
Nc1ccc(/C=C/Cc2ccc(F)cc2)cc1: 0.0

C5H6N2O3 (±1.9 kJ/mol):

O=[N+]([O-])/N=C/C=C/[C@@H]1CO1: 179.3
CC(=O)/C=C/C=N/[N+](=O)[O-]: 62.1
N#CC/C=C\OC[N+](=O)[O-]: 40.1
N#CCCO/C=C/[N+](=O)[O-]: 34.3
NC(=O)CC#CC[N+](=O)[O-]: 14.0
CC(=O)/N=C/C=C/[N+](=O)[O-]: 0.0

C4H4N8O (±2 kJ/mol):

Nc1nonc1/C=N/c1nn[nH]n1: 239.1
O=C(Nc1nn[nH]n1)c1c[nH]nn1: 53.3
O=C(Nc1nnn[nH]1)c1cn[nH]n1: 25.4
O=C(Nc1nc[nH]n1)c1nn[nH]n1: 0.0

C4H8BBrO3 (±0.8 kJ/mol):

OB(O)C[C@@H](Br)[C@H]1CO1: 10.3
OB(O)C[C@@H](Br)[C@@H]1CO1: 0.0

C9H20N2O3 (±1 kJ/mol):

CNCCO[C@@H](CO)O[C@@H]1CCCN1: 8.4
CNCCO[C@@H](CO)O[C@H]1CCCN1: 0.0

C10H13N5O2S (±3 kJ/mol):

CC(C)c1cc2sc(C[N+](=O)[O-])c(NN)c2nn1: 417.6
CN(CNO)c1ccc2nc([C@@H](O)S)nnc2c1: 292.2
CCOc1cc(CN)nc(CSc2conn2)n1: 192.5
CC(=O)[C@@H](N)[C@@H](CSc1ncc[nH]1)c1conn1: 180.2
CCOCOc1n[nH]c(/C=C\c2ncsn2)c1N: 154.8
CN(C)Cc1ncnc2cc(S(N)(=O)=O)cnc12: 81.3
O=S(=O)(Nc1nc2c([nH]1)CCCC2)c1c[nH]cn1: 0.0

C6H11NSi (±0.8 kJ/mol):

N/C=C/C=C\C=C/[SiH3]: 11.7
N/C=C/C=C/C=C\[SiH3]: 5.9
N/C=C/C=C\C=C\[SiH3]: 4.8
N/C=C/C=C/C=C/[SiH3]: 0.0

C6H11FO2 (±1.7 kJ/mol):

O=C[C@@H](CF)CCCO: 51.5
O=CC[C@@H](CO)CCF: 49.3
C=C(C)CC(O)(O)CF: 26.0
CC(=O)CC[C@@H](O)CF: 0.0